Calculated forces (±0.009 eV/Å), one bond to hydrogen stretched or pressed. Atoms in the order of the SMILES, hydrogens last

molecule	bond	relaxed length (Å)	length (Å)	force on H, away from its neighbour (eV/Å)	energy above the relaxed shape (eV)
CP(C)CC(=O)/N=C/CC#N	C3–H16	1.090	1.417	-4.389	0.977
O=[N+]([O-])c1ccc([C@@H]2CCC=C[C@@H]2C(F)F)cc1	C17–H30	1.082	0.952	6.619	0.376
CC/C=C\C=C/OC(F)(F)F	C2–H15	1.092	1.310	-3.801	0.509
C=C(C)CC(=O)/C=C(/O)P(C)C	C4–H19	1.090	0.960	6.332	0.364
C[C@@H]1COC(=O)[C@H]1C#N	C3–H15	1.086	0.999	3.784	0.151
O=[N+]([O-])c1ccc([C@@H](O)Cc2ccncc2)cc1	C13–H26	1.083	0.996	3.889	0.155